# Proton affinities (computed, isolated molecules, 298.15 K, ±2 kJ/mol)

## Cc1coc(C#N)n1

ion formed	atom	proton affinity (kJ/mol)
Cc1coc(C#N)[nH+]1	N	834.6
Cc1coc(C#[NH+])n1	N	766.8

## C#CCC(O)CN(C)C

ion formed	atom	proton affinity (kJ/mol)
C#CCC(O)C[NH+](C)C	N	969.1

## COC(=O)CS(C)(=O)=O

ion formed	atom	proton affinity (kJ/mol)
COC(=[OH+])CS(C)(=O)=O	O	833.0
COC(=O)CS(C)(=O)=[OH+]	O	829.1